Calculated conformers (gas phase, atoms numbered as in the SMILES, hydrogens last, ±0.1 kcal/mol)

O=C(O)CC(=O)[SiH3]:

conformer,shape,energy above the lowest (kcal/mol)
1,O1-C2-O3-H8 0°; O1-C2-C4-C5 17°; C2-C4-C5-O6 134°,0.00
2,O1-C2-O3-H8 0°; O1-C2-C4-C5 -134°; C2-C4-C5-O6 112°,1.51
3,O1-C2-O3-H8 0°; O1-C2-C4-C5 150°; C2-C4-C5-O6 137°,1.89
4,O1-C2-O3-H8 -180°; O1-C2-C4-C5 179°; C2-C4-C5-O6 1°; hydrogen bond O3-H···O6 1.74 Å,2.08
5,O1-C2-O3-H8 179°; O1-C2-C4-C5 -18°; C2-C4-C5-O6 -134°,4.71

13
O=C(O)CC(=O)[SiH3] conformer 1, 0.00 kcal/mol
O -0.50 -0.75 1.41
C 0.51 -0.10 1.34
O 1.35 0.05 2.37
C 0.99 0.62 0.11
C -0.13 0.79 -0.91
O -0.29 1.87 -1.44
Si -1.31 -0.66 -1.39
H 0.98 -0.45 3.11
H 1.42 1.59 0.36
H 1.77 0.01 -0.34
H -1.57 -0.47 -2.83
H -2.56 -0.54 -0.63
H -0.66 -1.97 -1.16

13
O=C(O)CC(=O)[SiH3] conformer 2, 1.51 kcal/mol
O 2.32 -0.30 1.65
C 1.40 0.03 0.96
O 1.55 0.65 -0.23
C -0.06 -0.19 1.28
C -0.84 -0.75 0.09
O -1.27 -1.88 0.14
Si -1.17 0.27 -1.50
H 2.50 0.75 -0.37
H -0.48 0.78 1.54
H -0.13 -0.87 2.12
H -1.02 1.72 -1.25
H -0.24 -0.17 -2.55
H -2.56 -0.03 -1.89

13
O=C(O)CC(=O)[SiH3] conformer 3, 1.89 kcal/mol
O 0.99 -2.47 -0.19
C 0.93 -1.29 0.02
O 1.01 -0.76 1.26
C 0.80 -0.22 -1.02
C 0.06 1.02 -0.54
O 0.48 2.13 -0.83
Si -1.56 0.92 0.48
H 1.11 -1.50 1.87
H 1.79 0.08 -1.36
H 0.27 -0.65 -1.87
H -2.00 -0.48 0.63
H -1.30 1.53 1.80
H -2.58 1.70 -0.25

13
O=C(O)CC(=O)[SiH3] conformer 4, 2.08 kcal/mol
O -2.25 -2.08 0.86
C -1.34 -1.69 0.18
O -0.84 -2.39 -0.83
C -0.70 -0.33 0.47
C 0.46 0.16 -0.36
O 0.92 -0.49 -1.30
Si 1.28 1.86 0.01
H -0.11 -1.89 -1.24
H -1.49 0.42 0.43
H -0.38 -0.33 1.52
H 1.13 2.68 -1.20
H 2.70 1.60 0.30
H 0.61 2.49 1.16

C#CCCc1cccc(CO)c1:

conformer,shape,energy above the lowest (kcal/mol)
1,C2-C3-C4-C5 179°; C3-C4-C5-C6 84°; C8-C9-C10-O11 132°; C9-C10-O11-H23 -55°,0.00
2,C2-C3-C4-C5 179°; C3-C4-C5-C6 93°; C8-C9-C10-O11 -132°; C9-C10-O11-H23 55°,0.00
3,C2-C3-C4-C5 65°; C3-C4-C5-C6 88°; C8-C9-C10-O11 -60°; C9-C10-O11-H23 -52°,0.06
4,C2-C3-C4-C5 -65°; C3-C4-C5-C6 92°; C8-C9-C10-O11 126°; C9-C10-O11-H23 -53°,0.17
5,C2-C3-C4-C5 180°; C3-C4-C5-C6 88°; C8-C9-C10-O11 27°; C9-C10-O11-H23 -172°,1.01

CO[C@@H](CN)NC(=O)c1ccccc1:

conformer,shape,energy above the lowest (kcal/mol)
1,C1-O2-C3-C4 175°; O2-C3-C4-N5 68°; C3-C4-N5-H21 -69°; O2-C3-N6-C7 102°; C3-N6-C7-O8 -1°,0.00
2,C1-O2-C3-C4 170°; O2-C3-C4-N5 -58°; C3-C4-N5-H21 -66°; O2-C3-N6-C7 104°; C3-N6-C7-O8 3°,2.57
3,C1-O2-C3-C4 169°; O2-C3-C4-N5 -61°; C3-C4-N5-H21 180°; O2-C3-N6-C7 103°; C3-N6-C7-O8 4°,2.86
4,C1-O2-C3-C4 170°; O2-C3-C4-N5 62°; C3-C4-N5-H21 -49°; O2-C3-N6-C7 107°; C3-N6-C7-O8 6°,3.29
5,C1-O2-C3-C4 169°; O2-C3-C4-N5 -177°; C3-C4-N5-H21 -71°; O2-C3-N6-C7 94°; C3-N6-C7-O8 -149°,5.07

CC(C)(C)C[C@@H](Cl)C(C)(C)C:

conformer,shape,energy above the lowest (kcal/mol)
1,C1-C2-C5-C6 66°; C2-C5-C6-Cl7 92°; C5-C6-C8-C9 -55°,0.00
2,C1-C2-C5-C6 160°; C2-C5-C6-Cl7 -69°; C5-C6-C8-C9 162°,7.42